Reaction thermochemistry, computed (gas phase, 298.15 K, machine-learned potential, ±0.6 kcal/mol)

reaction: type, ΔH (kcal/mol), ΔG (kcal/mol)
- Nc1nc([N+](=O)[O-])oc1[N+](=O)[O-] + O = Nc1coc([N+](=O)[O-])n1 + O[N+](=O)[O-]: reverse of the nitration of the aromatic ring with nitric acid, 26.0, 24.7
- Nc1nc([N+](=O)[O-])oc1Cl + Cl = Nc1coc([N+](=O)[O-])n1 + ClCl: reverse of the chlorination of the aromatic ring, 25.1, 24.6
- Nc1coc(N)n1 + 2 O = Nc1coc([N+](=O)[O-])n1 + 3 [H][H]: reverse of the reduction of the nitro group with hydrogen, 124.7, 121.3
- CC1CC2CCCC1C2 + NC=O = NC(=O)C1CC2CCCC1C2 + C: reverse of the exchange of groups with methane, -9.4, -7.6
- NC(=O)C1CC2CCCC1C2Cl + Cl = NC(=O)C1CC2CCCC1C2 + ClCl: reverse of the chlorination of a saturated carbon, 31.2, 30.5
- N + O=C(O)C1CC2CCCC1C2 = NC(=O)C1CC2CCCC1C2 + O: reverse of the hydrolysis of the C(=O)-N bond, -0.6, -1.1
- NC(=O)C1CC2(Cl)CCCC1C2 + Cl = NC(=O)C1CC2CCCC1C2 + ClCl: reverse of the chlorination of a saturated carbon, 33.0, 32.2
- COCOC(=O)NC(C)Cl + Cl = CCNC(=O)OCOC + ClCl: reverse of the chlorination of a saturated carbon, 32.0, 30.9
- CCNC(=O)O + COCO = CCNC(=O)OCOC + O: reverse of the hydrolysis of the C(=O)-O bond, -1.2, 0.4
- CCN + COCOC(=O)O = CCNC(=O)OCOC + O: reverse of the hydrolysis of the C(=O)-N bond, -9.6, -8.4
- CC + CNC(=O)OCOC = CCNC(=O)OCOC + C: reverse of the exchange of groups with methane, -6.0, -4.2
- COCOC(=O)NCCCl + Cl = CCNC(=O)OCOC + ClCl: reverse of the chlorination of a saturated carbon, 27.9, 27.2